Enthalpies of isomers, calculated (isolated molecules, 298.15 K)

C12H11ClO2 (±1 kJ/mol)

isomer: enthalpy above the lowest of these (kJ/mol)
CC(=O)/C=C/[C@H](C=O)c1ccc(Cl)cc1: 0.0
CC(=O)/C=C\[C@H](C=O)c1ccc(Cl)cc1: 0.4

C18H23BrN4 (±1.4 kJ/mol)

CN(c1nccc2c(Br)cnnc12)[C@@]12CCCC[C@@H]1CCCC2: 0.0
CN(c1nccc2c(Br)cnnc12)[C@@]12CCCC[C@H]1CCCC2: 21.6

C13H13FOS (±1.1 kJ/mol)

C[S@](=O)/C=C/C=C\C=C\c1ccc(F)cc1: 0.0
C[S@](=O)/C=C/C=C/C=C\c1ccc(F)cc1: 5.6
C[S@](=O)/C=C/C=C\C=C/c1ccc(F)cc1: 11.4
C[S@](=O)\C=C/C=C/C=C\c1ccc(F)cc1: 15.7

C4H11NSSi (±0.7 kJ/mol)

C/N=C(\[SiH3])CSC: 0.0
C/N=C(/[SiH3])CSC: 10.1

C13H15NO3 (±3 kJ/mol)

COc1ccc(C[C@H](CC#N)OC(C)=O)cc1: 0.0
COc1ccc([C@H](CCC#N)OC(C)=O)cc1: 4.9
COc1ccc(C[C@](O)(C#N)CC(C)=O)cc1: 46.6
C=C(CO/C=C/C(=O)OC)c1ccc(N)cc1: 89.5
C=C[C@H](OC/C=C\Oc1ccccc1)C(N)=O: 125.4
C=C[C@H](OC/C=C/C(=O)OC)c1ccncc1: 146.9
C=C[C@H](OC/C=C/c1ccncc1)C(=O)OC: 152.0
CC(C)(C)CC(=C=O)c1ccc([N+](=O)[O-])cc1: 290.1
C=C(CC)CO/C=C\c1ccc([N+](=O)[O-])cc1: 367.0
C=C(CO/C=C\CC)c1ccc([N+](=O)[O-])cc1: 376.8
C=C[C@H](C)OC/C=C/c1ccc([N+](=O)[O-])cc1: 380.6
C=C[C@H](OC/C=C/C)c1ccc([N+](=O)[O-])cc1: 393.1

C10H13FN2 (±1 kJ/mol)

NN[C@H]1CCc2ccccc2[C@@H]1F: 0.0
NN[C@H]1CCc2ccccc2[C@H]1F: 3.3